## Vibrations of NCOC(=O)Cc1cccs1, C7H9NO2S (computed, isolated molecules, harmonic)

Vibrational wavenumbers, cm⁻¹: 12, 26, 58, 79, 154, 181, 259, 272, 384, 391, 453, 489, 544, 580, 626, 695, 709, 756, 797, 808, 847, 872, 914, 922, 934, 966, 976, 1062, 1097, 1133, 1198, 1210, 1261, 1276, 1302, 1336, 1390, 1397, 1425, 1475, 1480, 1518, 1579, 1681, 1789, 3073, 3096, 3141, 3156, 3212, 3227, 3255, 3537, 3627
Zero-point energy: 4.255 eV
Entropy at 298.15 K (vibrations below 60 cm^-1 counted as 60): 440.6 J/(mol K)
Rotational constants (GHz): 1.698, 0.591, 0.488